**Reaction thermochemistry (calculated, gas phase, 298.15 K, machine-learned potential, ±4 kJ/mol)**

| reaction | ΔH (kJ/mol) | Gibbs energy of reaction (kJ/mol) |
| --- | --- | --- |
| Nc1ccc(CNC(=O)CB(O)O)cc1 + 2 water (O) = O=C(CB(O)O)NCc1ccc([N+](=O)[O-])cc1 + 3 hydrogen ([H][H]) | 459 | 446 |
| O=C(CB(O)O)NCc1ccccc1[N+](=O)[O-] + water (O) = O=C(CB(O)O)NCc1ccccc1 + nitric acid (O[N+](=O)[O-]) | 128 | 119 |